**Bond strengths (computed, isolated molecules, 298.15 K, from a machine-learned potential, ±0.02 eV)**

NCc1ccnc(N)c1

bond: radicals formed, bond dissociation enthalpy (eV)
C-N: [NH2] + [CH2]c1ccnc(N)c1, 3.237
C-C: [CH2]N + Nc1c[c]ccn1, 4.133
C-N: NCc1c[c]ncc1 + [NH2], 4.557
N-H: [NH]Cc1ccnc(N)c1 + [H], 4.330
C-H: N[CH]c1ccnc(N)c1 + [H], 3.470
C-H: NCc1[c]cnc(N)c1 + [H], 4.959
C-H: NCc1c[c]nc(N)c1 + [H], 4.660
N-H: [NH]c1cc(CN)ccn1 + [H], 4.113
C-H: NCc1[c]c(N)ncc1 + [H], 4.906

NC1CCOC1=O

C-N: [NH2] + O=C1[CH]CCO1, 3.545
N-H: [NH]C1CCOC1=O + [H], 4.367
C-H: N[C]1CCOC1=O + [H], 3.522
C-H: NC1[CH]COC1=O + [H], 4.333
C-H: NC1C[CH]OC1=O + [H], 4.225